Distorted molecules: calculated forces (kcal/mol/Å, ±0.2) and positions (Å); atoms in the order of the SMILES, hydrogens last

# C/N=C(\COC(F)(F)F)SC

Energy above the relaxed shape: 25.5 kcal/mol

atom Fx Fy Fz x y z
C1 -70.8 -5.0 -5.3 -1.212 0.997 1.247
N2 -28.3 7.2 19.7 -1.392 0.163 0.065
C3 86.4 18.6 14.6 -0.477 -0.588 -0.308
C4 -53.1 -9.8 -58.2 1.058 -0.512 0.263
O5 -54.4 -42.9 -25.1 1.531 0.853 0.105
C6 71.6 -22.9 30.3 2.668 1.058 0.656
F7 -8.6 -18.1 22.7 2.671 0.909 1.978
F8 15.1 52.3 -25.1 3.039 2.265 0.469
F9 -26.6 11.4 1.1 3.694 0.230 0.215
S10 -35.2 -10.7 -26.4 -0.504 -1.611 -1.675
C11 20.7 -73.1 109.7 -2.300 -1.379 -2.133
H12 -1.4 22.2 -0.9 -1.012 1.977 0.883
H13 20.3 -14.3 17.6 -0.435 0.738 1.911
H14 45.0 5.9 -16.3 -2.243 0.977 1.785
H15 6.3 15.3 9.9 1.607 -1.235 -0.365
H16 8.0 -3.2 34.2 1.026 -0.826 1.262
H17 25.5 15.0 -32.3 -2.917 -1.670 -1.196
H18 -13.8 83.4 -24.2 -2.480 -0.422 -2.345
H19 -6.5 -31.1 -46.2 -2.560 -2.073 -2.842

Bond to hydrogen, length, relaxed length, force on H away from its neighbour:
C1–H12 1.064 1.090 20.5
C1–H13 1.054 1.092 29.6
C1–H14 1.163 1.087 -47.5
C4–H15 1.104 1.089 -12.5
C4–H16 1.048 1.091 33.3
C11–H17 1.159 1.085 -43.5
C11–H18 0.997 1.085 87.7
C11–H19 1.026 1.086 54.6

# CC[C@H]1C(=O)NC(=O)[C@@H]1c1ccc(OC)cc1

Energy above the relaxed shape: 30.9 kcal/mol

atom Fx Fy Fz x y z
C1 -32.0 61.8 -16.0 2.258 -0.289 2.213
C2 39.7 -122.6 -31.0 0.962 -0.419 3.055
C3 -15.0 -2.1 70.7 -0.229 -0.735 2.145
C4 -15.4 49.7 -12.4 -1.414 -1.230 3.026
O5 2.5 -0.1 -9.5 -1.447 -2.041 3.911
N6 -30.8 2.2 -4.1 -2.506 -0.399 2.644
C7 78.5 -45.0 29.0 -2.289 0.505 1.579
O8 -32.8 16.1 -8.2 -3.027 1.245 1.035
C9 -33.8 45.8 6.2 -0.717 0.367 1.289
C10 3.6 24.7 -12.8 -0.443 0.264 -0.157
C11 -3.4 -1.4 44.8 0.255 1.238 -0.881
C12 22.4 58.4 -1.1 0.513 1.086 -2.224
C13 -20.3 -76.2 -37.6 0.030 0.043 -2.915
O14 -21.1 -23.7 58.5 0.245 -0.189 -4.288
C15 -49.1 46.5 -37.3 0.967 0.758 -4.949
C16 0.3 29.3 -19.5 -0.696 -0.982 -2.226
C17 11.4 -42.2 -51.0 -0.978 -0.774 -0.868
H18 4.1 -31.8 5.7 2.137 0.670 1.598
H19 20.2 -7.8 13.2 3.066 -0.011 2.846
H20 -5.3 2.6 8.7 2.496 -1.121 1.545
H21 -18.6 43.9 -25.7 1.164 -1.364 3.742
H22 -5.8 54.9 36.7 0.732 0.373 3.651
H23 23.0 -50.1 -39.4 -0.047 -1.574 1.591
H24 23.9 -3.4 -4.9 -3.461 -0.479 3.032
H25 -2.7 -5.0 0.4 -0.306 1.330 1.639
H26 -0.8 -10.1 -12.6 0.608 2.116 -0.316
H27 -1.9 -7.9 -0.5 1.052 1.899 -2.708
H28 1.6 -9.3 -13.5 0.986 0.489 -5.984
H29 8.5 -7.7 2.7 0.436 1.737 -4.929
H30 53.6 2.7 25.0 1.934 0.903 -4.632
H31 7.4 13.5 16.2 -1.099 -1.818 -2.830
H32 -12.1 -6.0 19.1 -1.516 -1.588 -0.444

Bond to hydrogen, length, relaxed length, force on H away from its neighbour:
C1–H18 1.146 1.090 -30.1
C1–H19 1.063 1.088 21.2
C1–H20 1.093 1.091 -8.4
C2–H21 1.186 1.089 -53.0
C2–H22 1.018 1.093 65.5
C3–H23 1.022 1.094 66.6
N6–H24 1.034 1.008 -23.7
C9–H25 1.104 1.094 -5.2
C11–H26 1.102 1.082 -14.8
C12–H27 1.089 1.079 -6.6
C15–H28 1.070 1.084 15.4
C15–H29 1.114 1.091 -10.8
C15–H30 1.028 1.090 58.5
C16–H31 1.107 1.081 -21.7
C17–H32 1.064 1.084 18.3

# O=C(NF)NCCl

Energy above the relaxed shape: 66.3 kcal/mol

atom Fx Fy Fz x y z
O1 -214.9 -167.5 206.6 -1.112 -1.350 0.447
C2 317.0 234.2 -256.8 -0.494 -0.870 -0.279
N3 67.0 9.9 102.6 -0.181 -1.214 -1.747
F4 -42.7 -22.6 19.6 0.561 -0.215 -2.472
N5 -100.7 -84.6 18.5 0.598 0.229 0.136
C6 -3.8 -63.8 14.9 0.288 0.809 1.386
Cl7 4.8 -12.7 1.0 -0.866 2.234 1.361
H8 -65.2 -2.6 -63.8 -1.020 -1.494 -2.096
H9 17.2 27.5 -30.1 1.110 0.644 -0.573
H10 30.3 79.2 -30.8 -0.196 -0.176 2.026
H11 -8.9 3.2 18.3 1.242 1.178 1.746

Bond to hydrogen, length, relaxed length, force on H away from its neighbour:
N3–H8 0.951 1.014 81.7
N5–H9 0.968 1.005 42.9
C6–H10 1.270 1.082 -88.5
C6–H11 1.084 1.083 -0.7

# C=C[C@H](S/C=C/[SiH3])c1ccco1

Energy above the relaxed shape: 32.6 kcal/mol

atom Fx Fy Fz x y z
C1 30.2 -71.4 17.1 -0.782 -1.330 2.410
C2 -17.2 55.8 -19.1 0.484 -1.253 2.021
C3 20.8 -23.3 55.5 1.092 0.063 1.444
S4 5.1 -7.0 -14.0 -0.030 1.509 1.493
C5 18.5 -63.1 -17.6 -1.045 1.098 0.127
C6 8.7 35.2 57.8 -2.182 1.704 -0.215
Si7 -47.6 5.7 -53.9 -3.242 1.169 -1.524
C8 9.1 -10.4 -39.8 1.769 -0.219 0.172
C9 -58.9 -25.9 80.8 1.609 -1.221 -0.799
C10 34.7 120.4 92.7 2.475 -0.985 -1.836
C11 -5.5 13.5 18.7 3.164 0.191 -1.518
O12 3.4 -32.0 -51.8 2.727 0.671 -0.233
H13 -33.3 41.1 -3.8 -1.434 -0.541 2.426
H14 -0.1 15.7 -5.8 -1.114 -2.297 2.826
H15 15.8 -19.1 -0.4 1.141 -2.074 2.079
H16 -20.6 -0.5 -26.0 1.890 0.330 2.224
H17 -11.5 50.0 20.8 -0.717 0.103 -0.413
H18 2.4 -13.5 -22.7 -2.473 2.531 0.492
H19 4.1 -21.9 17.0 -3.405 2.325 -2.563
H20 -5.2 7.0 6.4 -2.632 -0.016 -2.217
H21 28.7 1.6 -2.4 -4.719 0.880 -1.118
H22 31.0 41.4 -12.3 0.901 -2.122 -0.630
H23 14.8 -70.2 -116.2 2.550 -1.475 -2.658
H24 -27.4 -28.8 18.8 3.916 0.870 -2.027

Bond to hydrogen, length, relaxed length, force on H away from its neighbour:
C1–H13 1.024 1.080 52.8
C1–H14 1.104 1.080 -15.9
C2–H15 1.053 1.085 24.7
C3–H16 1.147 1.094 -32.1
C5–H17 1.179 1.085 -54.9
C6–H18 1.126 1.085 -24.8
Si7–H19 1.563 1.478 -27.9
Si7–H20 1.502 1.477 -10.6
Si7–H21 1.559 1.477 -28.1
C9–H22 1.158 1.074 -52.9
C10–H23 0.960 1.075 136.5
C11–H24 1.134 1.074 -43.9

# C[S@](=O)/C=C/C=C\C=C\C1CC1

Energy above the relaxed shape: 113.8 kcal/mol

atom Fx Fy Fz x y z
C1 -19.8 -53.8 76.6 -3.731 1.028 -3.159
S2 -217.0 13.4 -45.8 -3.195 1.864 -1.579
O3 215.7 102.4 -47.1 -1.977 2.382 -1.839
C4 -114.3 -155.3 93.9 -2.994 0.619 -0.636
C5 -9.1 27.4 -22.1 -1.902 0.236 -0.003
C6 28.5 -100.1 66.3 -1.742 -0.768 0.908
C7 -72.5 12.6 6.8 -0.483 -1.190 1.459
C8 27.2 22.4 -35.8 0.772 -0.501 1.343
C9 -93.1 82.2 -71.2 1.965 -0.985 1.919
C10 62.9 84.7 38.8 3.232 -0.409 1.698
C11 -123.2 -51.7 -103.5 4.095 -0.823 0.619
C12 243.3 0.9 173.2 3.397 0.555 0.465
H13 -8.6 33.3 -33.6 -3.853 1.803 -3.830
H14 -16.3 1.3 -3.2 -2.871 0.375 -3.386
H15 43.7 16.3 -23.1 -4.730 0.499 -2.867
H16 61.6 36.1 -27.0 -4.050 0.041 -0.294
H17 57.6 26.5 -8.3 -1.134 0.853 -0.280
H18 41.3 34.1 -10.4 -2.658 -1.456 1.156
H19 13.4 9.1 -12.1 -0.619 -2.026 2.171
H20 18.6 -53.2 47.7 0.685 0.437 0.579
H21 -4.6 -75.8 61.8 1.794 -1.705 2.580
H22 -36.1 -21.4 -31.3 3.868 -0.009 2.595
H23 46.5 48.6 45.6 3.484 -1.647 -0.112
H24 69.8 -3.2 6.6 5.077 -1.032 0.700
H25 -68.6 -57.3 -11.8 4.236 1.476 0.626
H26 -147.1 20.3 -131.1 2.690 0.625 -0.125

Bond to hydrogen, length, relaxed length, force on H away from its neighbour:
C1–H13 1.032 1.087 47.9
C1–H14 1.103 1.087 -12.8
C1–H15 1.168 1.089 -50.6
C4–H16 1.251 1.082 -76.0
C5–H17 1.023 1.083 61.5
C6–H18 1.172 1.083 -54.5
C7–H19 1.106 1.084 -16.3
C8–H20 1.213 1.082 -72.5
C9–H21 0.992 1.087 97.0
C10–H22 1.170 1.083 -50.9
C11–H23 1.260 1.079 -80.8
C11–H24 1.007 1.079 69.2
C12–H25 1.256 1.078 -89.3
C12–H26 0.923 1.079 197.9

# C=C(C)C/C=C/[S@](C)=O

Energy above the relaxed shape: 11.0 kcal/mol

atom Fx Fy Fz x y z
C1 -44.7 -13.0 -27.0 -0.804 0.067 -2.472
C2 25.5 -24.4 7.8 0.263 -0.364 -1.848
C3 -13.4 26.4 33.4 0.685 -1.821 -1.841
C4 22.5 46.0 29.5 1.152 0.560 -1.119
C5 2.1 -1.7 -11.9 1.017 0.541 0.405
C6 -33.7 -13.1 10.5 0.018 -0.059 1.017
S7 -77.2 -70.8 -35.6 -0.015 -0.056 2.799
C8 1.3 16.0 -69.6 -1.554 0.839 3.002
O9 84.7 68.4 37.5 1.014 0.793 3.236
H10 2.4 12.6 1.4 -1.119 1.088 -2.466
H11 15.0 8.1 10.9 -1.489 -0.608 -3.027
H12 -16.0 -18.1 -9.6 -0.051 -2.401 -2.329
H13 -4.8 1.2 -8.6 0.835 -2.166 -0.805
H14 28.4 -3.0 -17.3 1.612 -1.937 -2.324
H15 4.0 -25.1 -1.8 0.973 1.642 -1.389
H16 -7.9 -0.3 -7.6 2.222 0.364 -1.299
H17 1.0 -1.6 -13.1 1.727 1.045 1.071
H18 15.5 6.8 4.9 -0.822 -0.591 0.530
H19 1.4 -15.9 11.2 -1.447 1.837 2.512
H20 -9.6 3.6 49.0 -1.730 0.939 4.013
H21 3.4 -2.1 6.1 -2.370 0.318 2.489

Bond to hydrogen, length, relaxed length, force on H away from its neighbour:
C1–H10 1.069 1.082 11.3
C1–H11 1.110 1.082 -19.6
C3–H12 1.057 1.088 25.5
C3–H13 1.102 1.092 -9.1
C3–H14 1.052 1.091 33.3
C4–H15 1.129 1.092 -24.2
C4–H16 1.103 1.095 -6.4
C5–H17 1.096 1.084 -8.0
C6–H18 1.107 1.084 -17.2
C8–H19 1.117 1.088 -19.0
C8–H20 1.031 1.087 50.0
C8–H21 1.096 1.089 -4.4

# NC(=O)C/C=C\c1ccc(C(F)(F)F)cc1

Energy above the relaxed shape: 42.2 kcal/mol

atom Fx Fy Fz x y z
N1 34.1 -98.5 13.9 0.940 -4.374 0.698
C2 -153.7 -47.9 -79.1 0.897 -3.064 0.806
O3 103.3 78.7 62.3 1.639 -2.338 1.292
C4 49.2 78.6 -17.7 -0.414 -2.577 0.108
C5 -6.5 34.2 44.4 -0.032 -2.118 -1.346
C6 -5.5 -60.7 -46.2 0.121 -0.821 -1.718
C7 1.3 48.2 39.6 -0.008 0.390 -1.024
C8 11.4 62.0 73.0 -0.631 1.471 -1.617
C9 -18.0 -85.7 -98.9 -0.754 2.751 -0.832
C10 22.5 21.8 75.3 -0.317 2.821 0.401
C11 85.7 -46.3 -41.6 -0.532 4.097 1.246
F12 -55.8 6.5 -33.2 0.682 4.345 1.984
F13 -4.1 4.8 44.8 -0.760 5.085 0.352
F14 -25.3 23.2 15.1 -1.455 3.902 2.127
C15 6.2 14.4 9.9 0.342 1.723 0.972
C16 10.1 -78.0 -1.6 0.541 0.586 0.284
H17 21.5 30.1 9.4 0.177 -4.990 0.362
H18 -17.4 10.0 -10.6 1.737 -4.866 1.132
H19 -6.2 -27.3 -20.7 -0.671 -1.652 0.714
H20 -19.3 -23.2 9.1 -1.212 -3.255 -0.001
H21 -1.3 -14.3 -6.7 0.104 -2.850 -2.107
H22 5.4 -6.5 1.9 0.219 -0.655 -2.792
H23 -10.5 -5.3 -29.9 -1.049 1.467 -2.575
H24 -11.3 27.3 -9.7 -1.291 3.502 -1.324
H25 3.7 5.3 18.3 0.773 1.793 1.938
H26 -19.5 48.8 -21.0 1.068 -0.341 0.767

Bond to hydrogen, length, relaxed length, force on H away from its neighbour:
N1–H17 1.037 1.001 -36.8
N1–H18 1.032 1.004 -22.7
C4–H19 1.135 1.087 -31.9
C4–H20 1.053 1.092 28.6
C5–H21 1.065 1.084 14.5
C6–H22 1.091 1.085 -2.4
C8–H23 1.045 1.081 31.6
C9–H24 1.046 1.080 30.0
C15–H25 1.060 1.080 18.5
C16–H26 1.171 1.081 -56.1

# O=C/C=C/Cc1ccc(Cl)cc1

Energy above the relaxed shape: 36.7 kcal/mol

atom Fx Fy Fz x y z
O1 34.8 -2.3 38.0 -0.624 2.453 -3.531
C2 -43.8 -36.5 -25.0 0.349 2.304 -2.770
C3 173.1 93.0 -7.9 0.353 1.335 -1.618
C4 -8.4 50.9 -100.9 1.494 1.212 -0.825
C5 -16.4 -90.2 -8.4 1.708 0.413 0.353
C6 4.0 83.7 40.5 0.470 -0.451 0.706
C7 -1.3 29.0 3.8 -0.497 0.130 1.598
C8 66.1 5.5 -11.9 -1.703 -0.467 1.962
C9 -41.6 -40.9 -13.1 -1.855 -1.735 1.486
Cl10 -6.9 -0.7 7.1 -3.306 -2.616 1.860
C11 79.3 -15.3 -67.7 -1.021 -2.344 0.614
C12 -102.5 -43.5 47.3 0.233 -1.651 0.186
H13 13.0 10.4 6.1 1.290 2.760 -3.047
H14 -136.5 -75.9 32.7 -0.444 0.865 -1.408
H15 -30.4 -16.5 25.7 2.399 1.768 -1.280
H16 -9.0 23.1 0.6 2.522 -0.351 0.186
H17 11.5 22.8 35.2 1.999 1.013 1.153
H18 4.6 -21.7 -10.9 -0.338 1.157 2.007
H19 -22.5 15.6 16.0 -2.326 -0.068 2.699
H20 -4.1 36.0 31.7 -1.185 -3.341 0.074
H21 37.0 -26.6 -38.8 0.867 -2.143 -0.442

Bond to hydrogen, length, relaxed length, force on H away from its neighbour:
C2–H13 1.082 1.107 14.1
C3–H14 0.949 1.081 159.5
C4–H15 1.156 1.087 -41.9
C5–H16 1.129 1.093 -22.2
C5–H17 1.041 1.093 43.4
C7–H18 1.117 1.082 -23.3
C8–H19 1.044 1.080 30.7
C11–H20 1.146 1.080 -45.7
C12–H21 1.019 1.082 59.8